Tautomers, computed (gas phase, 298.15 K, ±2 kJ/mol)

tautomer A,tautomer B,ΔH (A to B) (kJ/mol),ΔG (A to B) (kJ/mol)
N=C1C=CC(c2ccn[nH]2)=CC1,Nc1ccc(-c2cc[nH]n2)cc1,-115.8,-113.8
Nc1ccc(-c2ccn[nH]2)cc1,Nc1ccc(-c2cc[nH]n2)cc1,-1.5,-1.1
NC1=CCC(=C2C=CN=N2)C=C1,Nc1ccc(-c2cc[nH]n2)cc1,-201.5,-199.7
N=C1C=CC(c2cc[nH]n2)=CC1,Nc1ccc(-c2cc[nH]n2)cc1,-109.3,-107.5
COC(O)C=Nc1cccc(C)c1,COC(=O)CNc1cccc(C)c1,-89.9,-90.4
COC(O)=CNc1cccc(C)c1,COC(=O)CNc1cccc(C)c1,-96.5,-99.0
C=CC1C(=N)C(O)NC1=O,C=CC1C(=O)NC(=O)C1N,-75.1,-73.0
C=CC1C(O)=NC(=O)C1N,C=CC1C(=O)NC(=O)C1N,-67.2,-66.8
C=Cc1c(O)[nH]c(O)c1N,C=CC1C(=O)NC(=O)C1N,-125.4,-123.1
C=CC1C(=O)NC(O)=C1N,C=CC1C(=O)NC(=O)C1N,-88.7,-86.7
O=[N+]([O-])C1C=CC=C2C=C(F)N=C21,O=[N+]([O-])c1cccc2cc(F)[nH]c12,-163.6,-159.5